Bond dissociation enthalpies (calculated, isolated molecules, 298.15 K, some bonds left out, machine-learned potential, ±2 kJ/mol):

**COOc1ncccc1C(=O)OC**

bond,radicals formed,bond dissociation enthalpy (kJ/mol)
O-O,C[O] + COC(=O)c1cccnc1[O],97.4
C-O,[CH3] + COC(=O)c1cccnc1O[O],299.4
C-O,CO[O] + COC(=O)c1[c]nccc1,329.1
C-O,COOc1ncccc1C([O])=O + [CH3],363.6
C-O,COOc1ncccc1[C]=O + C[O],414.8
C-H,[CH2]OC(=O)c1cccnc1OOC + [H],415.9
C-C,COOc1[c]cccn1 + CO[C]=O,437.8
C-H,COOc1n[c]ccc1C(=O)OC + [H],451.3
C-H,COOc1ncc[c]c1C(=O)OC + [H],476.5
C-H,COOc1nc[c]cc1C(=O)OC + [H],481.1

**ClCBBr**

bond,radicals formed,bond dissociation enthalpy (kJ/mol)
C-Cl,[Cl] + [CH2]BBr,309.1
C-H,Cl[CH]BBr + [H],359.8
C-B,[CH2]Cl + [BH]Br,416.2
B-H,ClC[B]Br + [H],433.0
B-Br,[BH]CCl + [Br],442.6

**CC(=O)NC1CC1N**

bond,radicals formed,bond dissociation enthalpy (kJ/mol)
C-C,[CH3] + NC1CC1N[C]=O,368.9
C-N,C[C]=O + [NH]C1CC1N,381.3
N-H,CC(=O)NC1CC1[NH] + [H],401.8
C-N,CC(=O)NC1[CH]C1 + [NH2],406.6
C-H,[CH2]C(=O)NC1CC1N + [H],411.4
C-H,CC(=O)NC1C[C]1N + [H],417.6
C-H,CC(=O)N[C]1CC1N + [H],429.7
C-N,CC([NH])=O + NC1[CH]C1,440.3
C-H,CC(=O)NC1[CH]C1N + [H],456.0

**CC(N)(C#N)c1ccncc1**

bond,radicals formed,bond dissociation enthalpy (kJ/mol)
C-C,[CH3] + N#C[C](N)c1ccncc1,277.7
C-N,C[C](C#N)c1ccncc1 + [NH2],288.2
C-C,C[C](N)C#N + [c]1ccncc1,355.2
C-C,C[C](N)c1ccncc1 + [C]#N,411.3
C-H,[CH2]C(N)(C#N)c1ccncc1 + [H],433.8
N-H,CC([NH])(C#N)c1ccncc1 + [H],434.2
C-H,CC(N)(C#N)c1c[c]ncc1 + [H],450.4
C-H,CC(N)(C#N)c1[c]cncc1 + [H],476.7

**Nc1cnoc1C(F)F**

bond,radicals formed,bond dissociation enthalpy (kJ/mol)
N-H,[NH]c1cnoc1C(F)F + [H],380.9
C-H,Nc1cnoc1[C](F)F + [H],392.8
C-F,Nc1cnoc1[CH]F + [F],436.5
C-N,[NH2] + FC(F)c1[c]cno1,463.3
C-C,Nc1[c]onc1 + F[CH]F,468.7
C-H,Nc1[c]noc1C(F)F + [H],491.3

**CSc1cccc(P(C)(C)=O)c1**

bond,radicals formed,bond dissociation enthalpy (kJ/mol)
C-S,[CH3] + CP(C)(=O)c1cccc([S])c1,285.7
C-P,CSc1cccc([P](C)=O)c1 + [CH3],357.5
C-S,C[S] + CP(C)(=O)c1c[c]ccc1,364.5
C-H,[CH2]Sc1cccc(P(C)(C)=O)c1 + [H],396.6
C-P,CSc1c[c]ccc1 + C[P](C)=O,408.8
C-H,[CH2]P(C)(=O)c1cccc(SC)c1 + [H],430.4
C-H,CSc1[c]c(P(C)(C)=O)ccc1 + [H],467.1
C-H,CSc1cc[c]c(P(C)(C)=O)c1 + [H],469.5
C-H,CSc1c[c]cc(P(C)(C)=O)c1 + [H],471.2
C-H,CSc1[c]ccc(P(C)(C)=O)c1 + [H],472.3

**CSCNC(=O)OCC1CC1**

bond,radicals formed,bond dissociation enthalpy (kJ/mol)
C-S,C[S] + [CH2]NC(=O)OCC1CC1,284.4
C-S,[CH3] + O=C(NC[S])OCC1CC1,314.0
C-O,CSCNC([O])=O + [CH2]C1CC1,367.2
C-N,[CH2]SC + [NH]C(=O)OCC1CC1,375.4
C-H,CS[CH]NC(=O)OCC1CC1 + [H],386.4
C-H,[CH2]SCNC(=O)OCC1CC1 + [H],395.5
C-H,CSCNC(=O)O[CH]C1CC1 + [H],405.0
C-C,[CH2]OC(=O)NCSC + [CH]1CC1,414.6
C-O,CSCN[C]=O + [O]CC1CC1,416.7
C-N,CSC[NH] + O=[C]OCC1CC1,425.7
C-H,CSCNC(=O)OC[C]1CC1 + [H],449.4
N-H,CSC[N]C(=O)OCC1CC1 + [H],450.7
C-H,CSCNC(=O)OCC1[CH]C1 + [H],456.8

**O=[N+]([O-])c1cc(O)[nH]n1**

bond,radicals formed,bond dissociation enthalpy (kJ/mol)
C-N,O=[N+][O-] + Oc1c[c]n[nH]1,309.0
O-H,[O]c1cc([N+](=O)[O-])n[nH]1 + [H],335.5
N-H,O=[N+]([O-])C1=N[N]C(O)=C1 + [H],411.8
C-O,O=[N+]([O-])c1c[c][nH]n1 + [OH],488.7
C-H,O=[N+]([O-])c1[c]c(O)[nH]n1 + [H],516.3